Bonds broken and formed, computed (isolated molecules, 298.15 K, bond dissociation enthalpies in kcal/mol, machine-learned potential, ±0.5 kcal/mol)

CC1CCCC1N(C)C + hydrogen chloride, Cl -> chloromethane, CCl + CNC1CCCC1C: ΔH 2.6 kcal/mol
  broken: C-N in CC1CCCC1N(C)C 77.1, Cl-H in hydrogen chloride, Cl 103.0
  formed: C-Cl in chloromethane, CCl 83.6, N-H in CNC1CCCC1C 93.9